**Calculated bond dissociation enthalpies of CC(C)NC([SiH3])C(=O)O (gas phase, 298.15 K, some bonds left out, ±2 kJ/mol)**

| bond | radicals formed | bond dissociation enthalpy (kJ/mol) |
| --- | --- | --- |
| C-Si | CC(C)N[CH]C(=O)O + [SiH3] | 270.0 |
| C-N | CC(C)[NH] + O=C(O)[CH][SiH3] | 322.5 |
| C-H | CC(C)N[C]([SiH3])C(=O)O + hydrogen atom, [H] | 326.4 |
| C-C | CC(C)N[CH][SiH3] + O=[C]O | 333.7 |
| C-N | isopropyl radical, C[CH]C + [NH]C([SiH3])C(=O)O | 335.4 |
| C-C | methyl radical, [CH3] + C[CH]NC([SiH3])C(=O)O | 351.6 |
| N-H | CC(C)[N]C([SiH3])C(=O)O + hydrogen atom, [H] | 386.0 |
| Si-H | CC(C)NC([SiH2])C(=O)O + hydrogen atom, [H] | 388.9 |
| C-H | C[C](C)NC([SiH3])C(=O)O + hydrogen atom, [H] | 389.4 |
| C-H | [CH2]C(C)NC([SiH3])C(=O)O + hydrogen atom, [H] | 425.4 |
| C-O | CC(C)NC([SiH3])[C]=O + hydroxyl radical, [OH] | 453.9 |